# Tautomers (calculated, gas phase, 298.15 K, from a machine-learned potential, ±0.02 eV)

| tautomer A | tautomer B | ΔH (A to B) (eV) | ΔG (A to B) (eV) |
| --- | --- | --- | --- |
| CNC(O)C(=N)C(F)(F)F | CNC(=O)C(N)C(F)(F)F | -1.125 | -1.160 |
| CN=C(O)C(N)C(F)(F)F | CNC(=O)C(N)C(F)(F)F | -0.607 | -0.621 |
| CNC(O)=C(N)C(F)(F)F | CNC(=O)C(N)C(F)(F)F | -0.775 | -0.798 |